Electron affinities of radicals, calculated (isolated molecules, 298.15 K, from a machine-learned potential, ±0.5 kcal/mol)

| radical | anion | electron affinity (kcal/mol) |
| --- | --- | --- |
| [O]CCC=NCCO | [O-]CCC=NCCO | 52.5 |
| [O]CCN=CCCO | [O-]CCN=CCCO | 52.7 |